# Computed electron affinities of radicals (isolated molecules, 298.15 K, from a machine-learned potential, ±0.02 eV)

radical: anion | electron affinity (eV)
[C]#Cc1cccc(OCC(=O)O)c1: [C-]#Cc1cccc(OCC(=O)O)c1 | 3.447
C#Cc1cccc(O[CH]C(=O)O)c1: C#Cc1cccc(O[CH-]C(=O)O)c1 | 1.999
C#Cc1cccc(OCC([O])=O)c1: C#Cc1cccc(OCC(=O)[O-])c1 | 3.969